## Enthalpies of homolysis (calculated, gas phase, 298.15 K, some bonds left out, ±2 kJ/mol)

### c1onc2c1NCO2

| bond | radicals formed | enthalpy of homolysis (kJ/mol) |
| --- | --- | --- |
| N-H | c1onc2c1[N]CO2 + hydrogen atom ([H]) | 328.8 |
| C-H | [CH]1Nc2conc2O1 + hydrogen atom ([H]) | 388.4 |
| C-H | [c]1onc2c1NCO2 + hydrogen atom ([H]) | 498.4 |

### C=C(C)CC(=O)CO

| bond | radicals formed | enthalpy of homolysis (kJ/mol) |
| --- | --- | --- |
| C-C | [CH2]C(=C)C + O=[C]CO | 306.4 |
| C-H | C=C(C)CC(=O)[CH]O + hydrogen atom ([H]) | 337.4 |
| C-H | C=C(C)[CH]C(=O)CO + hydrogen atom ([H]) | 343.4 |
| C-C | C=C(C)C[C]=O + [CH2]O | 343.9 |
| C-H | [CH2]C(=C)CC(=O)CO + hydrogen atom ([H]) | 371.2 |
| C-O | [CH2]C(=O)CC(=C)C + hydroxyl radical ([OH]) | 376.1 |
| C-C | C=[C]C + [CH2]C(=O)CO | 386.9 |
| C-C | C=[C]CC(=O)CO + methyl radical ([CH3]) | 419.7 |
| O-H | C=C(C)CC(=O)C[O] + hydrogen atom ([H]) | 449.6 |
| C-H | [CH]=C(C)CC(=O)CO + hydrogen atom ([H]) | 468.3 |

### Brc1ccc(-c2ccccc2)cc1

| bond | radicals formed | enthalpy of homolysis (kJ/mol) |
| --- | --- | --- |
| C-Br | bromine atom ([Br]) + [c]1ccc(-c2ccccc2)cc1 | 345.0 |
| C-H | Brc1ccc(-c2[c]cccc2)cc1 + hydrogen atom ([H]) | 470.9 |
| C-H | Brc1c[c]c(-c2ccccc2)cc1 + hydrogen atom ([H]) | 471.3 |
| C-H | Brc1ccc(-c2c[c]ccc2)cc1 + hydrogen atom ([H]) | 471.5 |
| C-H | Brc1ccc(-c2cc[c]cc2)cc1 + hydrogen atom ([H]) | 473.0 |
| C-H | Brc1[c]cc(-c2ccccc2)cc1 + hydrogen atom ([H]) | 476.8 |
| C-C | Brc1cc[c]cc1 + phenyl radical ([c]1ccccc1) | 496.1 |

### C=CS(=O)(=O)CCC(C)(C)C

| bond | radicals formed | enthalpy of homolysis (kJ/mol) |
| --- | --- | --- |
| C-S | C=C[S](=O)=O + [CH2]CC(C)(C)C | 302.2 |
| C-S | vinyl radical ([CH]=C) + CC(C)(C)CC[S](=O)=O | 334.1 |
| C-C | [CH2]CS(=O)(=O)C=C + tert-butyl radical (C[C](C)C) | 360.5 |
| C-C | C=CS(=O)(=O)CC[C](C)C + methyl radical ([CH3]) | 365.1 |
| C-C | [CH2]S(=O)(=O)C=C + [CH2]C(C)(C)C | 389.0 |
| C-H | C=CS(=O)(=O)C[CH]C(C)(C)C + hydrogen atom ([H]) | 412.6 |
| C-H | C=CS(=O)(=O)[CH]CC(C)(C)C + hydrogen atom ([H]) | 413.3 |
| C-H | [CH2]C(C)(C)CCS(=O)(=O)C=C + hydrogen atom ([H]) | 428.6 |
| C-H | [CH]=CS(=O)(=O)CCC(C)(C)C + hydrogen atom ([H]) | 464.3 |
| C-H | C=[C]S(=O)(=O)CCC(C)(C)C + hydrogen atom ([H]) | 465.1 |

### CC(=O)Nc1ccc2nc(NC(C)=O)[nH]c2c1

| bond | radicals formed | enthalpy of homolysis (kJ/mol) |
| --- | --- | --- |
| C-N | acetyl radical (C[C]=O) + CC(=O)Nc1nc2ccc([NH])cc2[nH]1 | 339.6 |
| C-N | CC(=O)Nc1ccc2nc([NH])[nH]c2c1 + acetyl radical (C[C]=O) | 340.7 |
| C-C | methyl radical ([CH3]) + CC(=O)Nc1nc2ccc(N[C]=O)cc2[nH]1 | 367.2 |
| C-C | CC(=O)Nc1ccc2nc(N[C]=O)[nH]c2c1 + methyl radical ([CH3]) | 382.3 |
| N-H | CC(=O)NC1=Nc2ccc(NC(C)=O)cc2[N]1 + hydrogen atom ([H]) | 389.7 |
| N-H | CC(=O)[N]c1nc2ccc(NC(C)=O)cc2[nH]1 + hydrogen atom ([H]) | 389.9 |
| N-H | CC(=O)[N]c1ccc2nc(NC(C)=O)[nH]c2c1 + hydrogen atom ([H]) | 392.9 |
| C-H | [CH2]C(=O)Nc1ccc2nc(NC(C)=O)[nH]c2c1 + hydrogen atom ([H]) | 408.8 |
| C-H | [CH2]C(=O)Nc1nc2ccc(NC(C)=O)cc2[nH]1 + hydrogen atom ([H]) | 408.9 |
| C-N | CC([NH])=O + CC(=O)Nc1nc2cc[c]cc2[nH]1 | 460.8 |
| C-H | CC(=O)Nc1[c]cc2nc(NC(C)=O)[nH]c2c1 + hydrogen atom ([H]) | 473.7 |
| C-H | CC(=O)Nc1[c]c2[nH]c(NC(C)=O)nc2cc1 + hydrogen atom ([H]) | 478.5 |
| C-H | CC(=O)Nc1c[c]c2nc(NC(C)=O)[nH]c2c1 + hydrogen atom ([H]) | 479.2 |
| C-N | CC(=O)Nc1ccc2n[c][nH]c2c1 + CC([NH])=O | 505.9 |

### CC(=O)OC1CC(C(F)(F)F)OC1=O

| bond | radicals formed | enthalpy of homolysis (kJ/mol) |
| --- | --- | --- |
| C-O | CC([O])=O + O=C1[CH]CC(C(F)(F)F)O1 | 337.7 |
| C-H | CC(=O)O[C]1CC(C(F)(F)F)OC1=O + hydrogen atom ([H]) | 387.9 |
| C-C | CC(=O)OC1C[CH]OC1=O + F[C](F)F | 399.9 |
| C-C | methyl radical ([CH3]) + O=[C]OC1CC(C(F)(F)F)OC1=O | 404.9 |
| C-H | [CH2]C(=O)OC1CC(C(F)(F)F)OC1=O + hydrogen atom ([H]) | 413.0 |
| C-H | CC(=O)OC1C[C](C(F)(F)F)OC1=O + hydrogen atom ([H]) | 414.6 |
| C-H | CC(=O)OC1[CH]C(C(F)(F)F)OC1=O + hydrogen atom ([H]) | 416.7 |
| C-O | acetyl radical (C[C]=O) + [O]C1CC(C(F)(F)F)OC1=O | 421.7 |
| C-F | CC(=O)OC1CC([C](F)F)OC1=O + fluorine atom ([F]) | 532.7 |

### O=[N+]([O-])c1ccc([N+](=O)[O-])c(CO)c1Cl

| bond | radicals formed | enthalpy of homolysis (kJ/mol) |
| --- | --- | --- |
| C-O | [CH2]c1c([N+](=O)[O-])ccc([N+](=O)[O-])c1Cl + hydroxyl radical ([OH]) | 343.8 |
| C-H | O=[N+]([O-])c1ccc([N+](=O)[O-])c([CH]O)c1Cl + hydrogen atom ([H]) | 358.9 |
| C-Cl | O=[N+]([O-])c1[c]c(CO)c([N+](=O)[O-])cc1 + chlorine atom ([Cl]) | 380.8 |
| C-C | O=[N+]([O-])c1[c]c(Cl)c([N+](=O)[O-])cc1 + [CH2]O | 426.1 |
| O-H | [O]Cc1c([N+](=O)[O-])ccc([N+](=O)[O-])c1Cl + hydrogen atom ([H]) | 450.0 |
| C-H | O=[N+]([O-])c1[c]cc([N+](=O)[O-])c(CO)c1Cl + hydrogen atom ([H]) | 486.6 |
| C-H | O=[N+]([O-])c1[c]cc([N+](=O)[O-])c(Cl)c1CO + hydrogen atom ([H]) | 487.8 |

### OC1CCCCCC1C(F)(F)F

| bond | radicals formed | enthalpy of homolysis (kJ/mol) |
| --- | --- | --- |
| C-H | O[C]1CCCCCC1C(F)(F)F + hydrogen atom ([H]) | 384.3 |
| C-O | hydroxyl radical ([OH]) + FC(F)(F)C1[CH]CCCCC1 | 387.7 |
| C-H | OC1C[CH]CCCC1C(F)(F)F + hydrogen atom ([H]) | 404.5 |
| C-H | OC1CCC[CH]CC1C(F)(F)F + hydrogen atom ([H]) | 405.0 |
| C-H | OC1CCCC[CH]C1C(F)(F)F + hydrogen atom ([H]) | 405.9 |
| C-H | OC1CCCCC[C]1C(F)(F)F + hydrogen atom ([H]) | 406.8 |
| C-H | OC1CC[CH]CCC1C(F)(F)F + hydrogen atom ([H]) | 407.7 |
| C-C | OC1[CH]CCCCC1 + F[C](F)F | 409.2 |
| C-H | OC1[CH]CCCCC1C(F)(F)F + hydrogen atom ([H]) | 413.2 |
| O-H | [O]C1CCCCCC1C(F)(F)F + hydrogen atom ([H]) | 442.7 |
| C-F | OC1CCCCCC1[C](F)F + fluorine atom ([F]) | 533.2 |